**Calculated geometry (isolated molecules, Å, at the energy minimum)**

11
C3H5FO2
C -1.132 -0.541 1.333
C 0.858 0.616 -1.493
F -0.955 0.395 2.312
C 0.579 -0.057 -0.186
H 0.288 0.128 -2.280
H 1.919 0.561 -1.707
O 1.381 -0.589 0.526
H -0.524 -1.406 1.577
H -2.191 -0.764 1.260
H 0.533 1.653 -1.443
O -0.757 0.003 0.101

Structure: CC(=O)OCF

13
C3H7NO2
O 0.061 -0.299 0.032
H -1.933 1.352 2.028
H 2.138 -1.632 -0.816
H 0.872 -1.968 -1.801
H 1.642 0.689 -0.862
H 0.276 0.327 -1.927
C -1.437 0.454 1.678
C -0.588 0.785 0.486
N 1.542 -1.260 -1.540
H -2.174 -0.298 1.404
C 0.906 -0.062 -1.133
H -0.816 0.035 2.467
O -0.489 1.877 -0.017

Structure: CC(=O)OCN